# Proton affinities, computed (gas phase, 298.15 K, ±0.5 kcal/mol)

## C=CCCC(=O)C(O)F

ion formed: atom | proton affinity (kcal/mol)
C=CCCC(=[OH+])C(O)F: O | 190.9

## CC#CC(O)C(=O)CS

CC#CC(O)C(=[OH+])CS: O | 201.1
CC#CC(O)C(=O)C[SH2+]: S | 192.2

## CC#CC(O)C(C)=O

CC#CC(O)C(C)=[OH+]: O | 200.8